**Isomers of C9H11BrO2S, calculated (isolated molecules, 298.15 K, machine-learned potential, ±2 kJ/mol)**

isomer: ΔH relative to the lowest isomer listed (kJ/mol)
- CS(=O)(=O)CCc1cccc(Br)c1: 0
- CS(=O)(=O)c1cccc(CCBr)c1: 3
- C[S@@](=O)[C@@H](Br)COc1ccccc1: 103